# Computed enthalpies of homolysis (isolated molecules, 298.15 K, ±1.8 kJ/mol)

## CCCCOC

bond,radicals formed,enthalpy of homolysis (kJ/mol)
C-C,methyl radical ([CH3]) + [CH2]CCOC,374.7
C-C,ethyl radical ([CH2]C) + [CH2]COC,373.9
C-C,[CH2]CC + [CH2]OC,361.6
C-O,[CH2]CCC + methoxy radical (C[O]),359.1
C-O,CCCC[O] + methyl radical ([CH3]),349.6
C-H,[CH2]CCCOC + hydrogen atom ([H]),424.0
C-H,C[CH]CCOC + hydrogen atom ([H]),413.5
C-H,CC[CH]COC + hydrogen atom ([H]),418.8
C-H,CCC[CH]OC + hydrogen atom ([H]),398.0
C-H,[CH2]OCCCC + hydrogen atom ([H]),401.9

## CCCCS(C)=O

bond,radicals formed,enthalpy of homolysis (kJ/mol)
C-C,methyl radical ([CH3]) + [CH2]CCS(C)=O,374.9
C-C,ethyl radical ([CH2]C) + [CH2]CS(C)=O,365.6
C-C,[CH2]CC + [CH2]S(C)=O,375.1
C-S,[CH2]CCC + C[S]=O,227.6
C-S,CCCC[S]=O + methyl radical ([CH3]),227.4
C-H,[CH2]CCCS(C)=O + hydrogen atom ([H]),424.1
C-H,C[CH]CCS(C)=O + hydrogen atom ([H]),413.3
C-H,CC[CH]CS(C)=O + hydrogen atom ([H]),405.7
C-H,CCC[CH]S(C)=O + hydrogen atom ([H]),410.7
C-H,[CH2]S(=O)CCCC + hydrogen atom ([H]),423.6

## CCCCc1ccco1

bond,radicals formed,enthalpy of homolysis (kJ/mol)
C-C,methyl radical ([CH3]) + [CH2]CCc1ccco1,373.5
C-C,ethyl radical ([CH2]C) + [CH2]Cc1ccco1,374.0
C-C,[CH2]CC + [CH2]c1ccco1,310.4
C-C,[CH2]CCC + [c]1ccco1,468.9
C-H,[CH2]CCCc1ccco1 + hydrogen atom ([H]),422.6
C-H,C[CH]CCc1ccco1 + hydrogen atom ([H]),413.8
C-H,CC[CH]Cc1ccco1 + hydrogen atom ([H]),417.1
C-H,CCC[CH]c1ccco1 + hydrogen atom ([H]),355.4
C-H,CCCCc1[c]cco1 + hydrogen atom ([H]),501.3
C-H,CCCCc1c[c]co1 + hydrogen atom ([H]),499.8
C-H,CCCCc1cc[c]o1 + hydrogen atom ([H]),500.6

## CCCCl

bond,radicals formed,enthalpy of homolysis (kJ/mol)
C-C,methyl radical ([CH3]) + [CH2]CCl,374.9
C-C,ethyl radical ([CH2]C) + [CH2]Cl,369.5
C-Cl,[CH2]CC + chlorine atom ([Cl]),356.2
C-H,[CH2]CCCl + hydrogen atom ([H]),426.2
C-H,C[CH]CCl + hydrogen atom ([H]),408.8
C-H,CC[CH]Cl + hydrogen atom ([H]),408.9